**Heats of reaction (computed, isolated molecules, 298.15 K, machine-learned potential, ±0.9 kcal/mol)**

reaction	ΔH (kcal/mol)	Gibbs energy of reaction (kcal/mol)
CCN (ethylamine) + COC(=O)c1cccc(NC(C)=O)c1 = CC(=O)Nc1cccc(C(=O)OCCN)c1 + C (methane)	-5.7	-3.3
CC(=O)O (acetic acid) + NCCOC(=O)c1cccc(N)c1 = CC(=O)Nc1cccc(C(=O)OCCN)c1 + O (water)	-1.4	0.2
CC(=O)Nc1cc(C(=O)OCCN)cc([N+](=O)[O-])c1 + O (water) = CC(=O)Nc1cccc(C(=O)OCCN)c1 + O[N+](=O)[O-] (nitric acid)	29.2	27.7
CC(=O)Nc1cccc(C(=O)OCCN)c1[N+](=O)[O-] + O (water) = CC(=O)Nc1cccc(C(=O)OCCN)c1 + O[N+](=O)[O-] (nitric acid)	24.7	22.0
CC(=O)Nc1cc(C(=O)OCCO)ccc1Cl + Cl (hydrogen chloride) = CC(=O)Nc1cccc(C(=O)OCCO)c1 + ClCl (chlorine)	30.2	29.5
C=COC(=O)c1cccc(NC(C)=O)c1 + O (water) = CC(=O)Nc1cccc(C(=O)OCCO)c1	-8.9	2.4
O=C(CCl)Nc1cccc(C(=O)OCCO)c1 + Cl (hydrogen chloride) = CC(=O)Nc1cccc(C(=O)OCCO)c1 + ClCl (chlorine)	26.9	25.2
CC(=O)Nc1cccc(C(=O)OCC=O)c1 + [H][H] (hydrogen) = CC(=O)Nc1cccc(C(=O)OCCO)c1	-20.3	-11.8
CC(=O)Nc1cccc(C(=O)OC(F)Cl)c1 + Cl (hydrogen chloride) = CC(=O)Nc1cccc(C(=O)OCF)c1 + ClCl (chlorine)	28.7	27.8
CC(=O)Nc1cccc(C(=O)OCF)c1Cl + Cl (hydrogen chloride) = CC(=O)Nc1cccc(C(=O)OCF)c1 + ClCl (chlorine)	24.5	23.5
CC(=O)Nc1cccc(C(=O)O)c1 + OCF = CC(=O)Nc1cccc(C(=O)OCF)c1 + O (water)	0.3	1.7
CC(=O)Nc1cc(C(=O)OCF)cc([N+](=O)[O-])c1 + O (water) = CC(=O)Nc1cccc(C(=O)OCF)c1 + O[N+](=O)[O-] (nitric acid)	28.4	26.9